# Reaction enthalpies from bond strengths, computed (isolated molecules, 298.15 K, bond dissociation enthalpies in kJ/mol, machine-learned potential, ±2 kJ/mol)

CC(=O)C(=O)C1CO1 + bromine (BrBr) → bromooxirane (BrC1CO1) + CC(=O)C(=O)Br: ΔH -30.3 kJ/mol
  broken: C-C in CC(=O)C(=O)C1CO1 361.9, Br-Br in bromine (BrBr) 192.5
  formed: C-Br in bromooxirane (BrC1CO1) 310.6, C-Br in CC(=O)C(=O)Br 274.1

CC(=O)C(=O)C=O + hydrogen bromide (Br) → bromomethane (CBr) + O=CC(=O)C=O: ΔH 59.5 kJ/mol
  broken: C-C in CC(=O)C(=O)C=O 319.6, Br-H in hydrogen bromide (Br) 364.7
  formed: C-Br in bromomethane (CBr) 293.5, C-H in O=CC(=O)C=O 331.3

CC(=O)C(=O)CC#N + hydrogen peroxide (OO) → CC(=O)C(=O)CO + N#CO: ΔH -188.5 kJ/mol
  broken: C-C in CC(=O)C(=O)CC#N 459.8, O-O in hydrogen peroxide (OO) 209.5
  formed: C-O in CC(=O)C(=O)CO 365.9, C-O in N#CO 491.9

CC(=O)C(=O)CF + ammonia (N) → methylamine (CN) + O=CC(=O)CF: ΔH 83.8 kJ/mol
  broken: C-C in CC(=O)C(=O)CF 352.5, N-H in ammonia (N) 448.6
  formed: C-N in methylamine (CN) 352.4, C-H in O=CC(=O)CF 364.9